# Computed tautomeric equilibria (isolated molecules, 298.15 K, ±1.9 kJ/mol)

tautomer A          tautomer B          ΔH (A to B) (kJ/mol)  ΔG (A to B) (kJ/mol)
NC(=O)CC(O)C=C(N)O  NC(=O)CC(O)CC(N)=O  -92.6                 -90.1
N=C(O)CC(O)CC(=N)O  NC(=O)CC(O)CC(N)=O  -109.8                -113.4
N=C(O)CC(O)CC(N)=O  NC(=O)CC(O)CC(N)=O  -57.4                 -55.1
N=C(O)CC(O)C=C(N)O  NC(=O)CC(O)CC(N)=O  -152.5                -151.5